A relaxed molecule, calculated positions (Å). Atoms in the order of the SMILES, hydrogens last

CC(=O)ONCCO:

Double bond: C2=O3

C1: at (-2.54, -0.90, 0.02)
C2: at (-1.40, 0.04, -0.20)
O3: at (-1.29, 1.14, 0.29)
O4: at (-0.51, -0.48, -1.05)
N5: at (0.59, 0.39, -1.41)
C6: at (1.76, -0.04, -0.64)
C7: at (1.64, 0.10, 0.86)
O8: at (1.42, 1.44, 1.26)
H9: at (-3.04, -1.09, -0.93)
H10: at (-3.24, -0.46, 0.72)
H11: at (-2.17, -1.85, 0.39)
H12: at (0.30, 1.30, -1.07)
H13: at (2.57, 0.60, -1.00)
H14: at (1.99, -1.06, -0.92)
H15: at (0.86, -0.56, 1.25)
H16: at (2.58, -0.21, 1.32)
H17: at (0.49, 1.63, 1.12)